Calculated conformers of NS(=O)(=O)c1nncc(/C=N/O)n1 (gas phase, atoms numbered as in the SMILES, hydrogens last, machine-learned potential, ±0.4 kJ/mol)

conformer	shape	ΔE (kJ/mol)
1	H14-N1-S2-O3 178°; N1-S2-C5-N6 -1°; C8-C9-C10-N11 0°; C10-N11-O12-H18 180°	0.0
2	H14-N1-S2-O3 41°; N1-S2-C5-N6 143°; C8-C9-C10-N11 -1°; C10-N11-O12-H18 -180°	8.6
3	H14-N1-S2-O3 140°; N1-S2-C5-N6 -126°; C8-C9-C10-N11 1°; C10-N11-O12-H18 180°	10.3